Heats of reaction (computed, gas phase, 298.15 K, ±1.5 to 3 kJ/mol)

reaction: type | heat of reaction (kJ/mol) | ΔG (kJ/mol)
- COC(C)(O)C(F)(F)F + methane, C -> ethane, CC + COC(O)C(F)(F)F: exchange of groups with methane | 31.8 | 25.5
- COC(C)(O)C(F)(F)F -> C=C(OC)C(F)(F)F + water, O: loss of water | 72.1 | 24.0
- COC(C)(O)C(F)(F)F + chlorine, ClCl -> COC(O)(CCl)C(F)(F)F + hydrogen chloride, Cl: chlorination of a saturated carbon | -102.8 | -100.4
- COC(C)(O)C(F)(F)F + methane, C -> COC(C)(C)O + fluoroform, FC(F)F: exchange of groups with methane | 15.8 | 8.5
- COC(C)(O)C(F)(F)F + chlorine, ClCl -> CC(O)(OCCl)C(F)(F)F + hydrogen chloride, Cl: chlorination of a saturated carbon | -125.8 | -122.3
- CC(C)=N + chlorine, ClCl -> CC(=N)CCl + hydrogen chloride, Cl: chlorination of a saturated carbon | -113.2 | -111.0
- CC(C)=N + methane, C -> ethane, CC + CC=N: exchange of groups with methane | 35.5 | 33.2
- CC(C)=N + hydrogen, [H][H] -> CC(C)N: hydrogenation of the C=N bond | -83.4 | -45.2
- CS(=O)(=O)C1CCN([N+](=O)[O-])C1 + chlorine, ClCl -> O=[N+]([O-])N1CCC(S(=O)(=O)CCl)C1 + hydrogen chloride, Cl: chlorination of a saturated carbon | -96.7 | -91.7
- CS(=O)(=O)C1CCN([N+](=O)[O-])C1 + chlorine, ClCl -> CS(=O)(=O)C1CN([N+](=O)[O-])CC1Cl + hydrogen chloride, Cl: chlorination of a saturated carbon | -117.4 | -112.6
- C=CN1CCN(O)CC1 + water, O -> OCCN1CCN(O)CC1: addition of water to the C=C bond | -23.8 | 23.1
- C=CN1CCN(O)CC1 + chlorine, ClCl -> C=CN1CCN(O)CC1Cl + hydrogen chloride, Cl: chlorination of a saturated carbon | -137.7 | -135.4
- C=CN1CCN(O)CC1 + 1,3-butadiene, C=CC=C -> ON1CCN(C2CC=CCC2)CC1: Diels-Alder reaction with 1,3-butadiene | -141.9 | -80.2
- C=CN1CCN(O)CC1 + chlorine, ClCl -> C=CN1CCN(O)C(Cl)C1 + hydrogen chloride, Cl: chlorination of a saturated carbon | -136.7 | -133.1
- C=CN1CCN(O)CC1 + water, O -> CC(O)N1CCN(O)CC1: addition of water to the C=C bond | -45.7 | 1.9
- C=CN1CCN(O)CC1 + bromine, BrBr -> ON1CCN(C(Br)CBr)CC1: addition of bromine to the C=C bond | -115.6 | -68.8
- C=CN1CCN(O)CC1 + hydrogen chloride, Cl -> CC(Cl)N1CCN(O)CC1: addition of hydrogen chloride to the C=C bond | -72.6 | -28.0
- C=CN1CCN(O)CC1 + hydrogen chloride, Cl -> ON1CCN(CCCl)CC1: addition of hydrogen chloride to the C=C bond | -38.7 | 3.6